# Enthalpies of homolysis, calculated (gas phase, 298.15 K, from a machine-learned potential, ±2 kJ/mol)

## CC(=O)NCC(=O)C=CCC(F)(F)F

bond: radicals formed | enthalpy of homolysis (kJ/mol)
C-C: [CH2]NC(C)=O + O=[C]C=CCC(F)(F)F | 330.0
C-H: CC(=O)N[CH]C(=O)C=CCC(F)(F)F + [H] | 333.8
C-C: [CH2]C=CC(=O)CNC(C)=O + F[C](F)F | 342.8
C-H: CC(=O)NCC(=O)C=C[CH]C(F)(F)F + [H] | 362.4
C-C: [CH3] + O=[C]NCC(=O)C=CCC(F)(F)F | 374.2
C-N: CC([NH])=O + [CH2]C(=O)C=CCC(F)(F)F | 380.0
C-N: C[C]=O + [NH]CC(=O)C=CCC(F)(F)F | 408.7
C-H: [CH2]C(=O)NCC(=O)C=CCC(F)(F)F + [H] | 412.1
C-C: CC(=O)NC[C]=O + [CH]=CCC(F)(F)F | 412.8
C-C: [CH]=CC(=O)CNC(C)=O + [CH2]C(F)(F)F | 433.0
C-H: CC(=O)NCC(=O)C=[C]CC(F)(F)F + [H] | 457.9
C-H: CC(=O)NCC(=O)[C]=CCC(F)(F)F + [H] | 462.5
N-H: CC(=O)[N]CC(=O)C=CCC(F)(F)F + [H] | 464.5
C-F: CC(=O)NCC(=O)C=CC[C](F)F + [F] | 533.8

## CC(=O)NCC(=O)C=CCC(N)=O

C-C: [CH2]C=CC(=O)CNC(C)=O + N[C]=O | 290.3
C-C: [CH2]NC(C)=O + NC(=O)CC=C[C]=O | 331.3
C-H: CC(=O)N[CH]C(=O)C=CCC(N)=O + [H] | 335.7
C-H: CC(=O)NCC(=O)C=C[CH]C(N)=O + [H] | 346.7
C-N: CC([NH])=O + [CH2]C(=O)C=CCC(N)=O | 373.8
C-C: [CH3] + NC(=O)CC=CC(=O)CN[C]=O | 373.9
C-N: C[C]=O + [NH]CC(=O)C=CCC(N)=O | 408.9
C-C: [CH]=CC(=O)CNC(C)=O + [CH2]C(N)=O | 412.2
C-H: [CH2]C(=O)NCC(=O)C=CCC(N)=O + [H] | 415.9
C-N: CC(=O)NCC(=O)C=CC[C]=O + [NH2] | 416.7
C-C: CC(=O)NC[C]=O + [CH]=CCC(N)=O | 417.4
C-H: CC(=O)NCC(=O)[C]=CCC(N)=O + [H] | 442.9
C-H: CC(=O)NCC(=O)C=[C]CC(N)=O + [H] | 453.5
N-H: CC(=O)[N]CC(=O)C=CCC(N)=O + [H] | 455.3
N-H: CC(=O)NCC(=O)C=CCC([NH])=O + [H] | 471.9